# Conformers (computed, isolated molecules, atoms numbered as in the SMILES, hydrogens last, from a machine-learned potential, ±0.4 kJ/mol)

## CN(CCl)c1cc(O[C@]2(N(C)C)S[C@@H]2C=O)cnc1OC(F)(F)F

conformer	shape	energy above the lowest (kJ/mol)
1	C1-N2-C3-Cl4 -64°; C1-N2-C5-C6 121°; C6-C7-O8-C9 -10°; C7-O8-C9-N10 -70°; O8-C9-N10-C11 -65°	0.00
2	C1-N2-C3-Cl4 -67°; C1-N2-C5-C6 20°; C6-C7-O8-C9 3°; C7-O8-C9-N10 67°; O8-C9-N10-C11 -168°	11.71
3	C1-N2-C3-Cl4 64°; C1-N2-C5-C6 -122°; C6-C7-O8-C9 -111°; C7-O8-C9-N10 -69°; O8-C9-N10-C11 -67°	20.64
4	C1-N2-C3-Cl4 -82°; C1-N2-C5-C6 -15°; C6-C7-O8-C9 -174°; C7-O8-C9-N10 -74°; O8-C9-N10-C11 -64°	25.20
5	C1-N2-C3-Cl4 -68°; C1-N2-C5-C6 15°; C6-C7-O8-C9 -64°; C7-O8-C9-N10 -54°; O8-C9-N10-C11 -57°	26.04

## CN(CCl)c1ccccc1C(=O)[C@H]1C[C@@H]2SCS[C@@H]21

conformer	shape	energy above the lowest (kJ/mol)
1	C1-N2-C3-Cl4 -66°; C1-N2-C5-C6 32°; C9-C10-C11-O12 42°; C10-C11-C13-C14 136°	0.00
2	C1-N2-C3-Cl4 66°; C1-N2-C5-C6 -26°; C9-C10-C11-O12 -41°; C10-C11-C13-C14 125°	3.05
3	C1-N2-C3-Cl4 -61°; C1-N2-C5-C6 117°; C9-C10-C11-O12 -42°; C10-C11-C13-C14 -163°	3.32
4	C1-N2-C3-Cl4 65°; C1-N2-C5-C6 -25°; C9-C10-C11-O12 -35°; C10-C11-C13-C14 -141°	4.09
5	C1-N2-C3-Cl4 -66°; C1-N2-C5-C6 28°; C9-C10-C11-O12 34°; C10-C11-C13-C14 49°	6.92

## CN(CCl)c1cnc2c(c1F)CC[C@H]2[P@@](C)CP(C)C

conformer	shape	energy above the lowest (kJ/mol)
1	C1-N2-C3-Cl4 -68°; C1-N2-C5-C6 16°; C13-C14-P15-C16 80°; C14-P15-C17-P18 75°; P15-C17-P18-C19 -179°	0.00
2	C1-N2-C3-Cl4 68°; C1-N2-C5-C6 -16°; C13-C14-P15-C16 -179°; C14-P15-C17-P18 180°; P15-C17-P18-C19 -75°	2.03
3	C1-N2-C3-Cl4 -68°; C1-N2-C5-C6 16°; C13-C14-P15-C16 179°; C14-P15-C17-P18 158°; P15-C17-P18-C19 42°	6.43
4	C1-N2-C3-Cl4 -68°; C1-N2-C5-C6 16°; C13-C14-P15-C16 -58°; C14-P15-C17-P18 179°; P15-C17-P18-C19 -77°	8.08
5	C1-N2-C3-Cl4 -70°; C1-N2-C5-C6 -143°; C13-C14-P15-C16 -57°; C14-P15-C17-P18 177°; P15-C17-P18-C19 -76°	13.13

## CN(CCl)c1oc(P(C)C)nc1O

conformer	shape	energy above the lowest (kJ/mol)
1	C1-N2-C3-Cl4 65°; C1-N2-C5-O6 155°; O6-C7-P8-C9 -165°; N11-C12-O13-H25 3°	0.00
2	C1-N2-C3-Cl4 -67°; C1-N2-C5-O6 -166°; O6-C7-P8-C9 -171°; N11-C12-O13-H25 -1°	0.42
3	C1-N2-C3-Cl4 66°; C1-N2-C5-O6 164°; O6-C7-P8-C9 130°; N11-C12-O13-H25 1°	2.18
4	C1-N2-C3-Cl4 -67°; C1-N2-C5-O6 -170°; O6-C7-P8-C9 -59°; N11-C12-O13-H25 -2°	2.21
5	C1-N2-C3-Cl4 -66°; C1-N2-C5-O6 -26°; O6-C7-P8-C9 -166°; N11-C12-O13-H25 15°	4.37